Computed positions (bohr), displacements from the relaxed shape (bohr), forces (hartree/bohr, ±0.00018) and work on the way back, half of force times distance (hartree), distorted molecules. Atoms in the order of the SMILES, hydrogens last

C=C(C)[C@@H]1C(=O)OC[C@H]1CC(=O)O:

atom x y z dx dy dz Fx Fy Fz work
C1 -2.587 4.290 1.756 0.000 0.000 0.000 -0.0001 -0.0006 -0.0004 0.0000
C2 -2.300 2.712 -0.192 0.000 0.000 0.000 -0.0006 0.0003 0.0002 0.0000
C3 -4.492 1.779 -1.728 0.000 0.000 0.000 0.0004 -0.0001 0.0001 0.0000
C4 0.282 1.782 -0.905 0.000 0.000 0.000 -0.0001 0.0003 0.0007 0.0000
C5 0.902 2.020 -3.707 0.000 0.000 0.000 0.0008 -0.0004 -0.0016 0.0000
O6 0.247 3.632 -5.147 0.000 0.000 0.000 -0.0003 0.0001 0.0007 0.0000
O7 2.397 0.067 -4.414 0.000 0.000 0.000 -0.0006 0.0008 0.0010 0.0000
C8 2.919 -1.542 -2.289 0.000 0.000 0.000 0.0005 -0.0012 -0.0008 0.0000
C9 0.814 -1.013 -0.393 0.000 0.000 0.000 -0.0004 0.0012 -0.0022 0.0000
C10 1.492 -1.551 2.333 0.000 0.000 0.000 -0.0011 -0.0117 -0.0104 0.0000
C11 1.947 -4.311 2.827 0.000 0.000 0.000 -0.0047 -0.1065 -0.0792 0.0000
O12 1.765 -6.471 0.814 -0.042 -0.499 -0.465 0.0122 0.1300 0.1258 0.0619
O13 2.552 -4.742 5.261 0.000 0.000 0.000 -0.0077 -0.0051 -0.0369 0.0000
H14 -0.979 4.976 2.812 0.000 0.000 0.000 0.0004 0.0003 0.0002 0.0000
H15 -4.436 4.952 2.316 0.000 0.000 0.000 -0.0001 -0.0001 0.0001 0.0000
H16 -6.265 2.498 -0.980 0.000 0.000 0.000 0.0000 0.0001 0.0001 0.0000
H17 -4.586 -0.281 -1.735 0.000 0.000 0.000 0.0000 0.0000 -0.0001 0.0000
H18 -4.300 2.396 -3.684 0.000 0.000 0.000 0.0000 0.0000 0.0001 0.0000
H19 1.705 2.919 0.080 0.000 0.000 0.000 0.0003 0.0004 0.0000 0.0000
H20 4.767 -1.030 -1.520 0.000 0.000 0.000 0.0003 0.0000 0.0001 0.0000
H21 2.963 -3.479 -2.953 0.000 0.000 0.000 -0.0003 0.0001 0.0008 0.0000
H22 -0.833 -2.133 -0.923 0.000 0.000 0.000 0.0002 -0.0006 0.0005 0.0000
H23 3.188 -0.516 2.896 0.000 0.000 0.000 0.0013 -0.0014 0.0002 0.0000
H24 -0.015 -0.918 3.594 0.000 0.000 0.000 -0.0006 -0.0017 0.0007 0.0000
H25 2.812 -6.540 5.418 0.000 0.000 0.000 0.0006 -0.0041 0.0003 0.0000

Sum of the work: 0.0619 hartree. Energy above the relaxed shape: 0.0931 hartree

C#CC[C@@H](/C=C\C(F)F)OC=C:

atom x y z dx dy dz Fx Fy Fz work
C1 4.654 3.047 1.129 -0.402 -0.089 0.012 0.0744 0.1650 -0.0295 0.0225
C2 4.301 0.915 1.388 0.054 -0.122 -0.077 -0.0655 -0.1015 0.0150 -0.0038
C3 2.865 -1.324 1.811 -0.358 0.163 -0.090 0.1919 -0.0765 0.0737 0.0439
C4 0.385 -1.718 1.159 -0.154 0.106 0.286 0.0308 -0.1137 -0.1380 0.0281
C5 -1.327 -0.266 2.207 -0.020 -0.209 0.086 -0.1494 0.2072 0.0274 0.0190
C6 -2.355 2.335 1.663 -0.335 0.097 0.291 0.1618 -0.2087 -0.1859 0.0643
C7 -1.605 3.712 -1.144 -0.435 0.107 -0.201 0.2883 -0.2976 0.2786 0.1066
F8 -0.748 5.558 -0.331 -0.080 -0.493 -0.030 0.0823 0.3002 0.0930 0.0787
F9 -2.926 3.784 -2.707 0.173 0.095 -0.055 -0.3271 0.0315 -0.3316 0.0177
O10 0.888 -1.453 -1.551 0.194 0.092 0.236 -0.0829 -0.0412 -0.0635 0.0174
C11 -1.157 -2.799 -2.984 0.077 -0.261 0.186 0.1577 0.1345 -0.1111 0.0218
C12 -3.154 -3.730 -2.275 0.182 -0.092 0.055 -0.1665 -0.0599 0.0558 0.0109
H13 5.809 4.760 0.690 0.049 -0.231 -0.121 -0.0266 -0.0233 0.0085 -0.0015
H14 3.332 -1.926 3.732 0.134 -0.053 -0.194 -0.0128 0.0105 0.0140 0.0025
H15 4.518 -2.894 1.094 0.083 0.001 0.082 -0.0562 0.0268 -0.0008 0.0024
H16 -0.244 -3.750 1.206 -0.209 0.016 -0.087 0.0146 0.0135 0.0182 0.0022
H17 -2.349 -1.084 3.643 -0.258 -0.323 -0.234 -0.0138 -0.0150 0.0452 0.0011
H18 -3.301 3.187 2.799 0.060 -0.103 0.297 -0.1229 0.0990 0.1392 -0.0119
H19 0.312 2.801 -1.865 -0.170 -0.026 -0.005 -0.0328 -0.0190 0.0114 -0.0030
H20 -1.257 -2.196 -5.362 -0.412 0.122 -0.202 0.0251 -0.0212 0.0742 0.0140
H21 -3.862 -3.672 -0.249 -0.054 0.153 0.107 0.0088 -0.0103 -0.0304 0.0027
H22 -4.545 -4.162 -3.891 0.120 0.180 -0.188 0.0209 -0.0001 0.0367 0.0022

Sum of the work: 0.4375 hartree. Energy above the relaxed shape: 0.4103 hartree